# Calculated bond dissociation enthalpies (gas phase, 298.15 K, ±0.5 kcal/mol)

## C#CCC=CF

bond	radicals formed	bond dissociation enthalpy (kcal/mol)
C-H	[C]#CCC=CF + [H]	133.5
C-F	[CH]=CCC#C + [F]	124.1
C-H	C#CCC=[C]F + [H]	113.4
C-H	C#CC[C]=CF + [H]	112.9
C-C	[C]#C + [CH2]C=CF	109.2
C-C	C#C[CH2] + [CH]=CF	92.4
C-H	C#C[CH]C=CF + [H]	79.0

## O=C(CCc1ccccc1)OCF

bond	radicals formed	bond dissociation enthalpy (kcal/mol)
C-F	[CH2]OC(=O)CCc1ccccc1 + [F]	115.2
C-H	O=C(CCc1cc[c]cc1)OCF + [H]	112.9
C-H	O=C(CCc1c[c]ccc1)OCF + [H]	112.6
C-H	O=C(CCc1[c]cccc1)OCF + [H]	112.3
C-C	[CH2]CC(=O)OCF + [c]1ccccc1	103.1
C-H	O=C(CCc1ccccc1)O[CH]F + [H]	101.8
C-O	O=[C]CCc1ccccc1 + [O]CF	94.9
C-C	O=[C]OCF + [CH2]Cc1ccccc1	94.8
C-H	O=C([CH]Cc1ccccc1)OCF + [H]	94.7
C-O	[O]C(=O)CCc1ccccc1 + [CH2]F	94.3
C-H	O=C(C[CH]c1ccccc1)OCF + [H]	90.1
C-C	[CH2]C(=O)OCF + [CH2]c1ccccc1	74.4

## CC(=O)c1ncc(C=O)cn1

bond	radicals formed	bond dissociation enthalpy (kcal/mol)
C-H	CC(=O)c1n[c]c(C=O)cn1 + [H]	106.3
C-C	CC(=O)c1nc[c]cn1 + [CH]=O	98.0
C-H	[CH2]C(=O)c1ncc(C=O)cn1 + [H]	95.5
C-H	CC(=O)c1ncc([C]=O)cn1 + [H]	91.3
C-C	C[C]=O + O=Cc1cn[c]nc1	90.8
C-C	[CH3] + O=[C]c1ncc(C=O)cn1	85.8

## CCc1ccc(N)[nH]1

bond	radicals formed	bond dissociation enthalpy (kcal/mol)
C-H	CCc1c[c]c(N)[nH]1 + [H]	119.3
C-H	CCc1[c]cc(N)[nH]1 + [H]	118.8
C-C	[CH2]C + Nc1cc[c][nH]1	109.3
C-N	CCc1cc[c][nH]1 + [NH2]	108.3
C-H	[CH2]Cc1ccc(N)[nH]1 + [H]	101.1
C-H	C[CH]c1ccc(N)[nH]1 + [H]	84.1
N-H	CCc1ccc([NH])[nH]1 + [H]	76.7
N-H	CCC1=CC=C(N)[N]1 + [H]	76.4
C-C	[CH3] + [CH2]c1ccc(N)[nH]1	73.3

## CC(=O)OC1CCN(N)CC1

bond	radicals formed	bond dissociation enthalpy (kcal/mol)
C-H	CC(=O)OC1[CH]CN(N)CC1 + [H]	101.7
C-H	[CH2]C(=O)OC1CCN(N)CC1 + [H]	100.9
C-O	C[C]=O + NN1CCC([O])CC1	100.9
C-H	CC(=O)O[C]1CCN(N)CC1 + [H]	99.7
C-C	[CH3] + NN1CCC(O[C]=O)CC1	93.8
C-H	CC(=O)OC1C[CH]N(N)CC1 + [H]	93.0
C-O	CC([O])=O + NN1CC[CH]CC1	90.8
N-H	CC(=O)OC1CCN([NH])CC1 + [H]	81.7
N-N	CC(=O)OC1CC[N]CC1 + [NH2]	64.4

## NCCC(=O)NCC(=O)O

bond	radicals formed	bond dissociation enthalpy (kcal/mol)
N-H	NCCC(=O)[N]CC(=O)O + [H]	110.8
O-H	NCCC(=O)NCC([O])=O + [H]	110.6
C-O	NCCC(=O)NC[C]=O + [OH]	110.0
N-H	[NH]CCC(=O)NCC(=O)O + [H]	101.3
C-N	NCC[C]=O + [NH]CC(=O)O	99.1
C-H	NC[CH]C(=O)NCC(=O)O + [H]	97.0
C-N	[NH]C(=O)CCN + [CH2]C(=O)O	93.7
C-H	N[CH]CC(=O)NCC(=O)O + [H]	92.9
C-C	[CH2]CN + O=[C]NCC(=O)O	92.0
C-N	[NH2] + [CH2]CC(=O)NCC(=O)O	88.8
C-C	[CH2]NC(=O)CCN + O=[C]O	86.1
C-H	NCCC(=O)N[CH]C(=O)O + [H]	85.1
C-C	[CH2]N + [CH2]C(=O)NCC(=O)O	81.9